Computed enthalpies of isomers of C5H8ClFO (gas phase, 298.15 K, ±0.008 eV):

isomer: relative enthalpy (eV)
O/C(=C/CCl)CCF: 0.054
O/C(=C\CCl)CCF: 0.000